Geometry of C#Cc1oc(-c2ccccc2)cc1NC(C)=O, C14H11NO2, computed (isolated molecules, Å, at the energy minimum)

28
C#Cc1oc(-c2ccccc2)cc1NC(C)=O C14H11NO2
C -1.1558 1.1997 -4.1225
C -0.8295 0.8996 -2.9973
C -0.4910 0.4699 -1.7027
O 0.2085 1.2955 -0.8686
C 0.3890 0.6234 0.2980
C 1.1134 1.3159 1.3528
C 1.5998 2.6106 1.1548
C 2.2856 3.2616 2.1723
C 2.4934 2.6324 3.3945
C 2.0114 1.3419 3.5955
C 1.3264 0.6868 2.5832
C -0.1790 -0.6181 0.2331
C -0.7500 -0.7148 -1.0662
N -1.4506 -1.7618 -1.6491
C -1.7139 -2.9711 -1.0591
C -2.4545 -3.9470 -1.9384
O -1.3604 -3.2448 0.0700
H -1.4308 1.4837 -5.1079
H 1.4376 3.1001 0.2058
H 2.6570 4.2634 2.0093
H 3.0262 3.1418 4.1846
H 2.1694 0.8455 4.5422
H 0.9539 -0.3149 2.7460
H -0.2011 -1.3754 0.9922
H -1.7791 -1.6070 -2.5869
H -1.7336 -4.6352 -2.3774
H -3.1359 -4.5204 -1.3179
H -3.0063 -3.4613 -2.7404

Rotational constants (GHz): 0.852, 0.257, 0.198